**Isomers of C9H13NO3S, calculated (isolated molecules, 298.15 K, from a machine-learned potential, ±0.6 kcal/mol)**

isomer	relative enthalpy (kcal/mol)
C=C[C@H](NC(C)=O)S/C=C\C(=O)OC	14.0
O=S(=O)(CCc1ccccc1)NCO	2.9
CS(=O)(=O)OCCc1ccc(N)cc1	0.0